## Computed bond strengths (isolated molecules, 298.15 K, ±3 kJ/mol)

### CS(=O)(=O)c1cccc(OCC(=O)O)c1

bond	radicals formed	bond dissociation enthalpy (kJ/mol)
C-O	CS(=O)(=O)c1cccc([O])c1 + [CH2]C(=O)O	262
C-S	methyl radical ([CH3]) + O=C(O)COc1cccc([S](=O)=O)c1	302
C-S	C[S](=O)=O + O=C(O)COc1c[c]ccc1	351
C-C	[CH2]Oc1cccc(S(C)(=O)=O)c1 + O=[C]O	368
C-H	CS(=O)(=O)c1cccc(O[CH]C(=O)O)c1 + hydrogen atom ([H])	379
C-O	CS(=O)(=O)c1c[c]ccc1 + [O]CC(=O)O	431
C-H	[CH2]S(=O)(=O)c1cccc(OCC(=O)O)c1 + hydrogen atom ([H])	437
C-O	CS(=O)(=O)c1cccc(OC[C]=O)c1 + hydroxyl radical ([OH])	455
O-H	CS(=O)(=O)c1cccc(OCC([O])=O)c1 + hydrogen atom ([H])	466
C-H	CS(=O)(=O)c1c[c]cc(OCC(=O)O)c1 + hydrogen atom ([H])	474
C-H	CS(=O)(=O)c1cc[c]c(OCC(=O)O)c1 + hydrogen atom ([H])	475
C-H	CS(=O)(=O)c1[c]c(OCC(=O)O)ccc1 + hydrogen atom ([H])	477
C-H	CS(=O)(=O)c1[c]ccc(OCC(=O)O)c1 + hydrogen atom ([H])	483

### COC(=O)C=C(O)CC(F)(F)F

bond	radicals formed	bond dissociation enthalpy (kJ/mol)
C-C	[CH2]C(O)=CC(=O)OC + F[C](F)F	363
C-O	methyl radical ([CH3]) + [O]C(=O)C=C(O)CC(F)(F)F	384
C-H	COC(=O)C=C(O)[CH]C(F)(F)F + hydrogen atom ([H])	385
O-H	COC(=O)C=C([O])CC(F)(F)F + hydrogen atom ([H])	398
C-H	[CH2]OC(=O)C=C(O)CC(F)(F)F + hydrogen atom ([H])	416
C-O	methoxy radical (C[O]) + O=[C]C=C(O)CC(F)(F)F	434
C-C	COC(=O)C=[C]O + [CH2]C(F)(F)F	435
C-C	CO[C]=O + [CH]=C(O)CC(F)(F)F	489
C-H	COC(=O)[C]=C(O)CC(F)(F)F + hydrogen atom ([H])	493
C-O	COC(=O)C=[C]CC(F)(F)F + hydroxyl radical ([OH])	495
C-F	COC(=O)C=C(O)C[C](F)F + fluorine atom ([F])	530

### CC(=O)c1cccc(OCc2ccccc2)c1

bond	radicals formed	bond dissociation enthalpy (kJ/mol)
C-O	CC(=O)c1cccc([O])c1 + benzyl radical ([CH2]c1ccccc1)	233
C-C	methyl radical ([CH3]) + O=[C]c1cccc(OCc2ccccc2)c1	356
C-H	CC(=O)c1cccc(O[CH]c2ccccc2)c1 + hydrogen atom ([H])	357
C-H	[CH2]C(=O)c1cccc(OCc2ccccc2)c1 + hydrogen atom ([H])	405
C-C	acetyl radical (C[C]=O) + [c]1cccc(OCc2ccccc2)c1	411
C-C	[CH2]Oc1cccc(C(C)=O)c1 + phenyl radical ([c]1ccccc1)	422
C-O	CC(=O)c1c[c]ccc1 + [O]Cc1ccccc1	429
C-H	CC(=O)c1[c]c(OCc2ccccc2)ccc1 + hydrogen atom ([H])	466
C-H	CC(=O)c1cccc(OCc2c[c]ccc2)c1 + hydrogen atom ([H])	471
C-H	CC(=O)c1c[c]cc(OCc2ccccc2)c1 + hydrogen atom ([H])	472
C-H	CC(=O)c1[c]ccc(OCc2ccccc2)c1 + hydrogen atom ([H])	472
C-H	CC(=O)c1cccc(OCc2[c]cccc2)c1 + hydrogen atom ([H])	472
C-H	CC(=O)c1cccc(OCc2cc[c]cc2)c1 + hydrogen atom ([H])	472
C-H	CC(=O)c1cc[c]c(OCc2ccccc2)c1 + hydrogen atom ([H])	476